Deprotonation enthalpies of CC(=O)Nc1ccon1 (computed, isolated molecules, 298.15 K, ±2 kJ/mol)

ion formed: atom | deprotonation enthalpy (kJ/mol)
CC(=O)[N-]c1ccon1: N | 1442
[CH2-]C(=O)Nc1ccon1: C | 1518